Geometry and vibrations, calculated (gas phase, Å, at the energy minimum):

O/N=C/CB(O)O, C2H6BNO3

13
O/N=C/CB(O)O
H 1.3655 1.3347 1.3419
O -0.6646 -1.2225 -1.2368
H -1.0094 0.4184 1.6145
C -0.6309 0.6176 0.6074
H -0.9912 1.6276 0.3880
H -3.0410 -1.0219 -1.0303
O -2.6924 -0.3924 -0.3955
C 0.8603 0.6531 0.6606
O 2.9333 0.1049 0.1308
N 1.5653 -0.1021 -0.0845
B -1.3289 -0.3906 -0.3992
H 0.2905 -1.1108 -1.1222
H 3.3436 -0.5160 -0.4749

Frequencies (harmonic, cm-1): 65, 110, 175, 255, 311, 369, 384, 450, 471, 599, 692, 759, 776, 840, 964, 995, 1028, 1036, 1142, 1195, 1283, 1297, 1413, 1436, 1442, 1464, 1706, 3029, 3058, 3116, 3672, 3845, 3857
Zero-point energy: 259 kJ/mol
Entropy at 298.15 K (vibrations below 60 cm^-1 counted as 60): 360.9 J/(mol K)
Rotational constants (GHz): 6.794, 1.377, 1.152

O/N=C\CB(O)O, C2H6BNO3

13
O/N=C\CB(O)O
H -1.0319 2.0236 0.7298
C 0.3609 0.7829 -0.5088
C -0.9314 1.1059 0.1644
H -0.2489 -1.6191 0.2513
H 0.1427 0.4052 -1.5116
N -1.9970 0.4033 0.1772
O 0.6647 -1.5523 0.5540
O 2.4865 -0.0740 0.5748
H 2.8997 -0.8270 1.0038
B 1.1940 -0.3411 0.2455
H 0.9565 1.6870 -0.6054
H -2.6852 -1.1939 -0.5176
O -1.8107 -0.8004 -0.5574

Frequencies (harmonic, cm-1): 66, 144, 178, 257, 372, 431, 448, 508, 577, 628, 707, 738, 784, 876, 894, 921, 1011, 1041, 1124, 1188, 1236, 1328, 1368, 1380, 1458, 1463, 1706, 3043, 3129, 3182, 3746, 3844, 3849
Zero-point energy: 261 kJ/mol
Entropy at 298.15 K (vibrations below 60 cm^-1 counted as 60): 352.9 J/(mol K)
Rotational constants (GHz): 5.145, 1.773, 1.436